Deprotonation enthalpies (calculated, isolated molecules, 298.15 K, ±2 kJ/mol)

C#CC1CC(Br)(C=C)N(C(=O)O)S1:

{"ion_formed": "[C-]#CC1CC(Br)(C=C)N(C(=O)O)S1", "atom": "C", "deprotonation_enthalpy_kj_per_mol": 1517}

C#CC1CC(C(C)C)CCCC1COc1ccc2c(c1)CNCN2:

{"ion_formed": "C#CC1CC(C(C)C)CCCC1COc1ccc2c(c1)CNC[N-]2", "atom": "N", "deprotonation_enthalpy_kj_per_mol": 1506}
{"ion_formed": "[C-]#CC1CC(C(C)C)CCCC1COc1ccc2c(c1)CNCN2", "atom": "C", "deprotonation_enthalpy_kj_per_mol": 1557}
{"ion_formed": "C#CC1CC(C(C)C)CCCC1COc1ccc2c(c1)C[N-]CN2", "atom": "N", "deprotonation_enthalpy_kj_per_mol": 1577}

C#CC1CC(OC)CS1:

{"ion_formed": "[C-]#CC1CC(OC)CS1", "atom": "C", "deprotonation_enthalpy_kj_per_mol": 1563}

C#CC1CC(OCc2nnc[nH]2)C1Cl:

{"ion_formed": "C#CC1CC(OCc2nnc[n-]2)C1Cl", "atom": "N", "deprotonation_enthalpy_kj_per_mol": 1375}
{"ion_formed": "[C-]#CC1CC(OCc2nnc[nH]2)C1Cl", "atom": "C", "deprotonation_enthalpy_kj_per_mol": 1520}

C#CC1CC1(N)OCC:

{"ion_formed": "[C-]#CC1CC1(N)OCC", "atom": "C", "deprotonation_enthalpy_kj_per_mol": 1560}
{"ion_formed": "C#CC1CC1([NH-])OCC", "atom": "N", "deprotonation_enthalpy_kj_per_mol": 1583}

C#CC1CC1(NO)B(O)O:

{"ion_formed": "C#CC1CC1(NO)B([O-])O", "atom": "O", "deprotonation_enthalpy_kj_per_mol": 1443}
{"ion_formed": "[C-]#CC1CC1(NO)B(O)O", "atom": "C", "deprotonation_enthalpy_kj_per_mol": 1524}
{"ion_formed": "C#CC1CC1([N-]O)B(O)O", "atom": "N", "deprotonation_enthalpy_kj_per_mol": 1549}